Geometry (calculated, isolated molecules, Å, at the energy minimum):

39
C14H15ClFNO6S
C -1.553 0.387 -0.145
S 1.948 1.113 0.398
H -0.503 1.497 1.370
O -1.066 -0.821 0.412
F -3.788 0.719 -0.955
O 2.939 -0.014 -1.726
Cl -1.182 4.229 1.006
C -0.728 1.623 0.310
O -1.644 -0.226 2.512
N 0.956 -4.014 2.113
C -0.359 -2.185 2.131
C 0.475 -3.060 1.359
C -0.315 -2.709 3.384
C 0.844 -2.994 -0.081
H -1.666 1.078 -2.267
C -1.727 2.761 0.168
O -1.157 -0.867 -2.162
H -2.888 2.122 1.848
H -0.774 -2.410 4.310
H -1.853 3.036 -0.877
H 1.468 -3.848 -0.329
H 4.130 1.151 -0.491
C -2.995 2.164 0.765
H 4.760 0.110 -2.720
C 3.135 1.131 -0.944
C 0.555 1.776 -0.472
H 1.389 -2.075 -0.292
O 0.448 -3.792 3.407
H 2.969 2.044 -1.522
C -1.454 0.185 -1.667
C -1.091 -0.983 1.749
H 3.390 0.925 -3.517
C -3.026 0.747 0.215
H -3.898 2.712 0.511
H 3.473 -0.852 -3.482
H -3.458 0.021 0.894
C 3.688 0.055 -2.926
H -0.045 -2.987 -0.708
O 0.601 2.251 -1.581

Structure: COCSC(=O)[C@H]1[C@H](Cl)C[C@@H](F)[C@]1(C=O)OC(=O)c1conc1C

30
C8H10BrClN4O4S2
H -1.171 2.726 -2.880
O 3.704 -2.089 3.180
Br -1.717 -2.982 -0.618
Cl 0.608 -3.506 2.031
C 2.358 -1.570 1.054
O -5.426 0.384 -0.651
C -1.379 2.299 -0.319
N -4.177 0.658 -0.103
C -1.162 -1.319 0.103
N 2.354 -0.468 0.307
H 4.813 -0.171 1.739
O 4.171 -3.392 1.115
O -0.314 1.924 -1.171
N 4.981 -1.083 1.337
H 0.789 0.509 -0.577
H -0.036 3.796 -2.019
S 3.852 -2.169 1.768
N 1.085 -0.319 -0.071
C -2.029 -0.288 0.230
H -1.202 3.288 0.113
H -5.923 1.182 -0.455
C -3.403 -0.353 -0.249
C 0.261 -1.276 0.421
H 0.576 2.395 -2.927
H 5.120 -1.044 0.337
C 1.072 -2.125 1.157
H -3.756 -1.250 -0.747
C -0.239 2.764 -2.312
S -1.487 1.176 1.073
H -2.323 2.303 -0.867

Structure: COCSC(/C=N/O)=C(/Br)c1[nH]nc(S(N)(=O)=O)c1Cl

30
C8H10BrClN4O4S2
C -1.291 -1.547 -4.189
H 0.028 2.729 -0.864
O 1.338 -3.299 0.935
N 0.116 -2.926 0.387
S 1.678 2.701 3.520
C 0.066 1.074 1.826
H 0.965 -1.056 0.414
C -0.357 1.166 0.509
C -1.300 -2.995 -2.339
C 0.100 -1.666 0.170
Cl -0.320 -0.132 2.956
H 1.754 4.848 2.953
N 0.171 2.329 0.047
C -1.214 0.313 -0.302
H -0.625 -3.612 -1.758
H -1.928 -2.234 -4.754
O 0.673 2.975 4.488
H -2.041 -3.615 -2.853
H -1.917 -0.788 -3.717
Br -2.601 1.259 -1.176
N 0.902 2.986 0.951
H 1.228 -4.241 1.084
S -2.319 -1.991 -1.203
C 0.847 2.227 2.039
O -0.529 -2.252 -3.225
H 3.131 4.007 2.467
H -0.582 -1.075 -4.861
C -1.079 -1.030 -0.415
O 2.700 1.739 3.746
N 2.405 4.105 3.162

Structure: COCSC(/C=N/O)=C(\Br)c1[nH]nc(S(N)(=O)=O)c1Cl

25
C8H14O2S
H 2.082 1.042 -1.960
H -2.597 -0.293 0.485
C -1.976 -1.095 0.879
C 0.366 0.406 -0.729
H -2.543 -1.682 1.607
H -1.710 -3.702 0.765
C 1.457 1.408 -1.147
H -0.782 -3.652 -0.751
C 1.104 1.718 1.218
C -0.726 0.320 -1.761
C -0.095 0.927 0.638
H -0.950 1.584 0.486
H 0.810 2.755 1.377
H -0.098 -2.949 0.736
H 1.424 1.323 2.181
H 0.987 2.340 -1.470
C -1.013 -3.112 0.163
C 2.212 1.622 0.161
H -0.522 -0.346 -2.616
O -1.747 0.965 -1.721
O -1.601 -1.885 -0.220
H 2.841 0.752 0.359
H 2.855 2.500 0.145
S -0.600 -0.365 1.800
H 0.821 -0.581 -0.624

Structure: COCS[C@H]1CCC[C@@H]1C=O